Calculated bond dissociation enthalpy by substituent (gas phase, 298.15 K, from a machine-learned potential, ±0.5 kcal/mol):

{"substituent": "carboxy", "molecule": "O=C(O)C(=O)CCC(=O)C(=O)O", "product": "O=[C]C(=O)O + [CH2]CC(=O)C(=O)O", "bond_dissociation_enthalpy_kcal_per_mol": 86.8}
{"substituent": "methylsulfonyl", "molecule": "CS(=O)(=O)C(=O)CCC(=O)C(=O)O", "product": "[CH2]CC(=O)S(C)(=O)=O + O=[C]C(=O)O", "bond_dissociation_enthalpy_kcal_per_mol": 88.1}
{"substituent": "formyl", "molecule": "O=CC(=O)CCC(=O)C(=O)O", "product": "[CH2]CC(=O)C=O + O=[C]C(=O)O", "bond_dissociation_enthalpy_kcal_per_mol": 88.6}
{"substituent": "acetoxy", "molecule": "CC(=O)OC(=O)CCC(=O)C(=O)O", "product": "[CH2]CC(=O)OC(C)=O + O=[C]C(=O)O", "bond_dissociation_enthalpy_kcal_per_mol": 88.8}
{"substituent": "H", "molecule": "O=CCCC(=O)C(=O)O", "product": "[CH2]CC=O + O=[C]C(=O)O", "bond_dissociation_enthalpy_kcal_per_mol": 88.8}
{"substituent": "hydroxy", "molecule": "O=C(O)CCC(=O)C(=O)O", "product": "[CH2]CC(=O)O + O=[C]C(=O)O", "bond_dissociation_enthalpy_kcal_per_mol": 88.9}
{"substituent": "4-chlorophenyl", "molecule": "O=C(O)C(=O)CCC(=O)c1ccc(Cl)cc1", "product": "O=[C]C(=O)O + [CH2]CC(=O)c1ccc(Cl)cc1", "bond_dissociation_enthalpy_kcal_per_mol": 89.5}
{"substituent": "methyl", "molecule": "CC(=O)CCC(=O)C(=O)O", "product": "[CH2]CC(C)=O + O=[C]C(=O)O", "bond_dissociation_enthalpy_kcal_per_mol": 89.6}
{"substituent": "isopropenyl", "molecule": "C=C(C)C(=O)CCC(=O)C(=O)O", "product": "[CH2]CC(=O)C(=C)C + O=[C]C(=O)O", "bond_dissociation_enthalpy_kcal_per_mol": 89.7}